## Tautomers (calculated, isolated molecules, 298.15 K, ±1.7 kJ/mol)

| tautomer A | tautomer B | ΔH (A to B) (kJ/mol) | ΔG (A to B) (kJ/mol) | B at equilibrium (%) |
| --- | --- | --- | --- | --- |
| O=[N+]([O-])c1n[nH]c(Cl)n1 | O=[N+]([O-])c1nnc(Cl)[nH]1 | 22 | 22 | <1 |
| O=[N+]([O-])c1nc(Cl)n[nH]1 | O=[N+]([O-])c1nnc(Cl)[nH]1 | 25 | 24 | <1 |
| [O-][N+](O)=C1N=NC(Cl)=N1 | O=[N+]([O-])c1nnc(Cl)[nH]1 | -71 | -73 | >99 |
| O=[N+]([O-])C1N=NC(Cl)=N1 | O=[N+]([O-])c1nnc(Cl)[nH]1 | -87 | -85 | >99 |